Bonds broken and formed, calculated (isolated molecules, 298.15 K, bond dissociation enthalpies in kJ/mol, from a machine-learned potential, ±2 kJ/mol)

ClCC=Cc1cccc(Cc2ccccc2)c1 + water (O) → OC=Cc1cccc(Cc2ccccc2)c1 + chloromethane (CCl); broken C-C in ClCC=Cc1cccc(Cc2ccccc2)c1 417, O-H in water (O) 496; formed C-O in OC=Cc1cccc(Cc2ccccc2)c1 461, C-H in chloromethane (CCl) 415; ΔH 913 - 876 = 37 kJ/mol

C=Cn1ccc(=O)cc1 + hydrogen peroxide (OO) → O=c1ccn(O)cc1 + vinyl alcohol (C=CO); broken N-C in C=Cn1ccc(=O)cc1 371, O-O in hydrogen peroxide (OO) 210; formed N-O in O=c1ccn(O)cc1 203, C-O in vinyl alcohol (C=CO) 459; ΔH 581 - 662 = -81 kJ/mol

Fc1ccc2c(Br)c[nH]c2c1 + ammonia (N) → Nc1ccc2c(Br)c[nH]c2c1 + hydrogen fluoride (F); broken C-F in Fc1ccc2c(Br)c[nH]c2c1 529, N-H in ammonia (N) 449; formed C-N in Nc1ccc2c(Br)c[nH]c2c1 433, F-H in hydrogen fluoride (F) 570; ΔH 978 - 1003 = -25 kJ/mol

3-nitropyridine (O=[N+]([O-])c1cccnc1) + hydrogen chloride (Cl) → O=[N+]([O-])c1cncc(Cl)c1 + hydrogen ([H][H]); broken C-H in 3-nitropyridine (O=[N+]([O-])c1cccnc1) 477, Cl-H in hydrogen chloride (Cl) 431; formed C-Cl in O=[N+]([O-])c1cncc(Cl)c1 401, H-H in hydrogen ([H][H]) 435; ΔH 908 - 836 = 72 kJ/mol

COC(C)(C)CCN + water (O) → methanol (CO) + COC(C)CCN; broken C-C in COC(C)(C)CCN 355, O-H in water (O) 496; formed C-O in methanol (CO) 384, C-H in COC(C)CCN 394; ΔH 851 - 778 = 73 kJ/mol